Calculated vibrations (gas phase, harmonic):

CC(=O)CCSCC(=O)O, C6H10O3S:

Frequencies (harmonic, cm-1): 30, 37, 46, 86, 121, 135, 190, 212, 279, 307, 405, 429, 470, 510, 592, 625, 661, 678, 747, 793, 843, 890, 899, 942, 981, 1030, 1073, 1143, 1180, 1209, 1220, 1245, 1280, 1319, 1380, 1386, 1410, 1444, 1454, 1463, 1474, 1486, 1773, 1822, 3015, 3044, 3070, 3075, 3089, 3115, 3131, 3151, 3165, 3770
Zero-point energy: 99.1 kcal/mol
Entropy at 298.15 K (vibrations below 60 cm^-1 counted as 60): 453.6 J/(mol K)
Rotational constants (GHz): 2.089, 0.600, 0.545

CC(=O)CCSCC(C)C, C8H16OS:

Frequencies (harmonic, cm-1): 39, 64, 72, 82, 112, 131, 194, 220, 238, 267, 282, 316, 340, 400, 423, 440, 462, 588, 667, 748, 760, 825, 846, 867, 925, 930, 972, 977, 982, 1038, 1068, 1108, 1145, 1183, 1205, 1214, 1242, 1263, 1278, 1322, 1353, 1371, 1382, 1403, 1404, 1418, 1449, 1455, 1464, 1472, 1485, 1497, 1500, 1509, 1519, 1774, 3011, 3024, 3026, 3032, 3041, 3047, 3065, 3079, 3097, 3102, 3111, 3112, 3114, 3115, 3121, 3163
Zero-point energy: 142.9 kcal/mol
Entropy at 298.15 K (vibrations below 60 cm^-1 counted as 60): 471.5 J/(mol K)
Rotational constants (GHz): 1.223, 0.921, 0.645

CC(=O)CCSCCN, C6H13NOS:

Frequencies (harmonic, cm-1): 42, 69, 78, 126, 137, 142, 203, 261, 286, 303, 375, 426, 465, 470, 603, 674, 704, 762, 825, 864, 907, 934, 941, 981, 1028, 1043, 1076, 1128, 1165, 1173, 1207, 1218, 1238, 1310, 1320, 1356, 1384, 1408, 1428, 1454, 1458, 1473, 1486, 1493, 1505, 1677, 1777, 2987, 3024, 3043, 3049, 3062, 3066, 3071, 3112, 3113, 3139, 3165, 3483, 3578
Zero-point energy: 119.1 kcal/mol
Entropy at 298.15 K (vibrations below 60 cm^-1 counted as 60): 439.1 J/(mol K)
Rotational constants (GHz): 2.186, 0.828, 0.687

CC(=O)CCSCOC(C)=O, C7H12O3S:

Frequencies (harmonic, cm-1): 20, 36, 42, 59, 98, 112, 115, 136, 167, 197, 296, 339, 351, 395, 470, 479, 580, 604, 642, 724, 738, 782, 838, 853, 906, 965, 968, 1004, 1053, 1064, 1073, 1091, 1183, 1192, 1255, 1275, 1299, 1317, 1363, 1382, 1402, 1412, 1456, 1466, 1472, 1476, 1480, 1487, 1487, 1774, 1793, 3039, 3045, 3068, 3079, 3093, 3099, 3116, 3130, 3144, 3163, 3166, 3185
Zero-point energy: 116.5 kcal/mol
Entropy at 298.15 K (vibrations below 60 cm^-1 counted as 60): 492.5 J/(mol K)
Rotational constants (GHz): 1.221, 0.584, 0.459

CC(=O)CCSC[SiH3], C5H12OSSi:

Frequencies (harmonic, cm-1): 24, 27, 66, 67, 87, 112, 142, 163, 221, 279, 412, 473, 526, 564, 586, 742, 748, 780, 807, 833, 865, 918, 942, 963, 965, 968, 1042, 1086, 1096, 1156, 1168, 1188, 1267, 1306, 1381, 1403, 1441, 1463, 1476, 1487, 1492, 1775, 2255, 2264, 2267, 3030, 3031, 3046, 3062, 3069, 3086, 3115, 3117, 3166
Zero-point energy: 98.7 kcal/mol
Entropy at 298.15 K (vibrations below 60 cm^-1 counted as 60): 459.6 J/(mol K)
Rotational constants (GHz): 6.017, 0.423, 0.401